Conformers, calculated (gas phase, atoms numbered as in the SMILES, hydrogens last, from a machine-learned potential, ±0.4 kJ/mol)

**C#C[C@H]1CNC[C@H]2C[C@@H](C#CO)[C@]23[C@@H]1C[C@@H](CN)N3/C=N/O**

| conformer | shape | relative energy (kJ/mol) |
| --- | --- | --- |
| 1 | C15-C16-C17-N18 165°; C16-C17-N18-H41 132°; C16-N19-C20-N21 17°; C20-N21-O22-H44 177°; hydrogen bond O12-H···N18 1.69 Å; hydrogen bond N18-H···N21 2.08 Å | 0.0 |
| 2 | C15-C16-C17-N18 -69°; C16-C17-N18-H41 59°; C16-N19-C20-N21 12°; C20-N21-O22-H44 180° | 31.1 |
| 3 | C15-C16-C17-N18 -63°; C16-C17-N18-H41 -167°; C16-N19-C20-N21 13°; C20-N21-O22-H44 178° | 34.7 |
| 4 | C15-C16-C17-N18 -172°; C16-C17-N18-H41 -169°; C16-N19-C20-N21 -171°; C20-N21-O22-H44 177° | 42.9 |

**C#C[C@H]1CNC[C@@H]2C[C@H](C#CO)[C@]23[C@H]1C[C@@H](CN)N3/C=N\O**

| conformer | shape | relative energy (kJ/mol) |
| --- | --- | --- |
| 1 | C15-C16-C17-N18 65°; C16-C17-N18-H41 71°; C16-N19-C20-N21 -35°; C20-N21-O22-H44 180° | 0.0 |
| 2 | C15-C16-C17-N18 64°; C16-C17-N18-H41 58°; C16-N19-C20-N21 148°; C20-N21-O22-H44 -175° | 4.1 |
| 3 | C15-C16-C17-N18 -68°; C16-C17-N18-H41 -62°; C16-N19-C20-N21 -25°; C20-N21-O22-H44 180° | 4.7 |
| 4 | C15-C16-C17-N18 63°; C16-C17-N18-H41 -52°; C16-N19-C20-N21 -28°; C20-N21-O22-H44 -180° | 6.8 |
| 5 | C15-C16-C17-N18 172°; C16-C17-N18-H41 47°; C16-N19-C20-N21 1°; C20-N21-O22-H44 180°; hydrogen bond N18-H···O22 2.27 Å | 6.9 |